Isomers (computed, isolated molecules, 298.15 K, machine-learned potential, ±1.1 kJ/mol)

C13H16OSi:

isomer: ΔH relative to the lowest isomer listed (kJ/mol)
COc1ccc(/C=C/C=C/C=C/[SiH3])cc1: 0
COc1ccc(/C=C/C=C/C=C\[SiH3])cc1: 6
COc1ccc(/C=C/C=C\C=C\[SiH3])cc1: 7
COc1ccc(/C=C/C=C\C=C/[SiH3])cc1: 13

C11H17N3O4S2:

CC(C)(C)[C@@H]1N[C@@H](C(=O)O)C[C@H]1S(=O)(=O)c1ncns1: 0
CC(C)(C)[C@@H]1N[C@H](C(=O)O)C[C@H]1S(=O)(=O)c1ncns1: 1
CC(C)(C)[C@@H]1N[C@@H](C(=O)O)C[C@@H]1S(=O)(=O)c1ncns1: 14
CC(C)(C)[C@@H]1N[C@H](C(=O)O)C[C@@H]1S(=O)(=O)c1ncns1: 23

C12H10O3S:

O=C(/C=C/[C@@H](O)c1cccs1)c1ccco1: 0
O=C(/C=C\[C@@H](O)c1cccs1)c1ccco1: 3